**Computed bonds broken and formed (isolated molecules, 298.15 K, bond dissociation enthalpies in kcal/mol, machine-learned potential, ±0.5 kcal/mol)**

NCSCF + water, O → NCSCO + hydrogen fluoride, F
Broken: C-F in NCSCF 105.0, O-H in water, O 118.6
Formed: C-O in NCSCO 89.0, F-H in hydrogen fluoride, F 136.3
ΔH = 223.6 - 225.3 = -1.7 kcal/mol

NCc1ccc(C=O)s1 + chlorine, ClCl → NCc1sc(C=O)cc1Cl + hydrogen chloride, Cl
Broken: C-H in NCc1ccc(C=O)s1 115.6, Cl-Cl in chlorine, ClCl 57.8
Formed: C-Cl in NCc1sc(C=O)cc1Cl 98.4, H-Cl in hydrogen chloride, Cl 103.0
ΔH = 173.4 - 201.4 = -28.0 kcal/mol

CCC(O)C=CC=O + hydrogen peroxide, OO → O=CC=CC(O)CO + methanol, CO
Broken: C-C in CCC(O)C=CC=O 90.8, O-O in hydrogen peroxide, OO 50.1
Formed: C-O in O=CC=CC(O)CO 96.5, C-O in methanol, CO 91.8
ΔH = 140.9 - 188.3 = -47.4 kcal/mol

O=C(O)C(Cl)CO + hydrogen peroxide, OO → OCO + O=C(O)C(O)Cl
Broken: C-C in O=C(O)C(Cl)CO 80.7, O-O in hydrogen peroxide, OO 50.1
Formed: C-O in OCO 98.7, C-O in O=C(O)C(O)Cl 90.2
ΔH = 130.8 - 188.9 = -58.1 kcal/mol